# Computed bond dissociation enthalpies (gas phase, 298.15 K, machine-learned potential, ±0.5 kcal/mol)

## C#CCCCCCC=O

{"bond": "C-C", "radicals_formed": "[C]#C + [CH2]CCCCC=O", "bond_dissociation_enthalpy_kcal_per_mol": 125.4}
{"bond": "C-C", "radicals_formed": "C#C[CH2] + [CH2]CCCC=O", "bond_dissociation_enthalpy_kcal_per_mol": 78.8}
{"bond": "C-C", "radicals_formed": "C#CC[CH2] + [CH2]CCC=O", "bond_dissociation_enthalpy_kcal_per_mol": 90.2}
{"bond": "C-C", "radicals_formed": "C#CCC[CH2] + [CH2]CC=O", "bond_dissociation_enthalpy_kcal_per_mol": 89.1}
{"bond": "C-C", "radicals_formed": "C#CCCC[CH2] + [CH2]C=O", "bond_dissociation_enthalpy_kcal_per_mol": 82.7}
{"bond": "C-C", "radicals_formed": "C#CCCCC[CH2] + formyl radical, [CH]=O", "bond_dissociation_enthalpy_kcal_per_mol": 83.8}
{"bond": "C-H", "radicals_formed": "[C]#CCCCCCC=O + hydrogen atom, [H]", "bond_dissociation_enthalpy_kcal_per_mol": 133.0}
{"bond": "C-H", "radicals_formed": "C#C[CH]CCCCC=O + hydrogen atom, [H]", "bond_dissociation_enthalpy_kcal_per_mol": 89.5}
{"bond": "C-H", "radicals_formed": "C#CC[CH]CCCC=O + hydrogen atom, [H]", "bond_dissociation_enthalpy_kcal_per_mol": 100.1}
{"bond": "C-H", "radicals_formed": "C#CCC[CH]CCC=O + hydrogen atom, [H]", "bond_dissociation_enthalpy_kcal_per_mol": 99.5}
{"bond": "C-H", "radicals_formed": "C#CCCC[CH]CC=O + hydrogen atom, [H]", "bond_dissociation_enthalpy_kcal_per_mol": 98.8}
{"bond": "C-H", "radicals_formed": "C#CCCCC[CH]C=O + hydrogen atom, [H]", "bond_dissociation_enthalpy_kcal_per_mol": 90.4}
{"bond": "C-H", "radicals_formed": "C#CCCCCC[C]=O + hydrogen atom, [H]", "bond_dissociation_enthalpy_kcal_per_mol": 89.2}

## C#CCCCCCCC

{"bond": "C-C", "radicals_formed": "[C]#C + [CH2]CCCCCC", "bond_dissociation_enthalpy_kcal_per_mol": 124.8}
{"bond": "C-C", "radicals_formed": "C#C[CH2] + [CH2]CCCCC", "bond_dissociation_enthalpy_kcal_per_mol": 78.0}
{"bond": "C-C", "radicals_formed": "C#CC[CH2] + [CH2]CCCC", "bond_dissociation_enthalpy_kcal_per_mol": 89.4}
{"bond": "C-C", "radicals_formed": "C#CCC[CH2] + [CH2]CCC", "bond_dissociation_enthalpy_kcal_per_mol": 88.4}
{"bond": "C-C", "radicals_formed": "C#CCCC[CH2] + [CH2]CC", "bond_dissociation_enthalpy_kcal_per_mol": 88.2}
{"bond": "C-C", "radicals_formed": "C#CCCCC[CH2] + ethyl radical, [CH2]C", "bond_dissociation_enthalpy_kcal_per_mol": 87.9}
{"bond": "C-C", "radicals_formed": "C#CCCCCC[CH2] + methyl radical, [CH3]", "bond_dissociation_enthalpy_kcal_per_mol": 88.8}
{"bond": "C-H", "radicals_formed": "[C]#CCCCCCCC + hydrogen atom, [H]", "bond_dissociation_enthalpy_kcal_per_mol": 132.5}
{"bond": "C-H", "radicals_formed": "C#C[CH]CCCCCC + hydrogen atom, [H]", "bond_dissociation_enthalpy_kcal_per_mol": 88.8}
{"bond": "C-H", "radicals_formed": "C#CC[CH]CCCCC + hydrogen atom, [H]", "bond_dissociation_enthalpy_kcal_per_mol": 99.5}
{"bond": "C-H", "radicals_formed": "C#CCC[CH]CCCC + hydrogen atom, [H]", "bond_dissociation_enthalpy_kcal_per_mol": 99.1}
{"bond": "C-H", "radicals_formed": "C#CCCC[CH]CCC + hydrogen atom, [H]", "bond_dissociation_enthalpy_kcal_per_mol": 98.7}
{"bond": "C-H", "radicals_formed": "C#CCCCC[CH]CC + hydrogen atom, [H]", "bond_dissociation_enthalpy_kcal_per_mol": 98.4}
{"bond": "C-H", "radicals_formed": "C#CCCCCC[CH]C + hydrogen atom, [H]", "bond_dissociation_enthalpy_kcal_per_mol": 98.1}
{"bond": "C-H", "radicals_formed": "C#CCCCCCC[CH2] + hydrogen atom, [H]", "bond_dissociation_enthalpy_kcal_per_mol": 100.9}

## C#CCCCCCCc1ccccc1

{"bond": "C-C", "radicals_formed": "[C]#C + [CH2]CCCCCc1ccccc1", "bond_dissociation_enthalpy_kcal_per_mol": 125.7}
{"bond": "C-C", "radicals_formed": "C#C[CH2] + [CH2]CCCCc1ccccc1", "bond_dissociation_enthalpy_kcal_per_mol": 79.0}
{"bond": "C-C", "radicals_formed": "C#CC[CH2] + [CH2]CCCc1ccccc1", "bond_dissociation_enthalpy_kcal_per_mol": 90.3}
{"bond": "C-C", "radicals_formed": "C#CCC[CH2] + [CH2]CCc1ccccc1", "bond_dissociation_enthalpy_kcal_per_mol": 89.6}
{"bond": "C-C", "radicals_formed": "C#CCCC[CH2] + [CH2]Cc1ccccc1", "bond_dissociation_enthalpy_kcal_per_mol": 90.0}
{"bond": "C-C", "radicals_formed": "C#CCCCC[CH2] + benzyl radical, [CH2]c1ccccc1", "bond_dissociation_enthalpy_kcal_per_mol": 77.7}
{"bond": "C-C", "radicals_formed": "C#CCCCCC[CH2] + phenyl radical, [c]1ccccc1", "bond_dissociation_enthalpy_kcal_per_mol": 103.2}
{"bond": "C-H", "radicals_formed": "[C]#CCCCCCCc1ccccc1 + hydrogen atom, [H]", "bond_dissociation_enthalpy_kcal_per_mol": 133.1}
{"bond": "C-H", "radicals_formed": "C#C[CH]CCCCCc1ccccc1 + hydrogen atom, [H]", "bond_dissociation_enthalpy_kcal_per_mol": 89.2}
{"bond": "C-H", "radicals_formed": "C#CC[CH]CCCCc1ccccc1 + hydrogen atom, [H]", "bond_dissociation_enthalpy_kcal_per_mol": 99.9}
{"bond": "C-H", "radicals_formed": "C#CCC[CH]CCCc1ccccc1 + hydrogen atom, [H]", "bond_dissociation_enthalpy_kcal_per_mol": 98.1}
{"bond": "C-H", "radicals_formed": "C#CCCC[CH]CCc1ccccc1 + hydrogen atom, [H]", "bond_dissociation_enthalpy_kcal_per_mol": 97.9}
{"bond": "C-H", "radicals_formed": "C#CCCCC[CH]Cc1ccccc1 + hydrogen atom, [H]", "bond_dissociation_enthalpy_kcal_per_mol": 98.9}
{"bond": "C-H", "radicals_formed": "C#CCCCCC[CH]c1ccccc1 + hydrogen atom, [H]", "bond_dissociation_enthalpy_kcal_per_mol": 88.7}
{"bond": "C-H", "radicals_formed": "C#CCCCCCCc1[c]cccc1 + hydrogen atom, [H]", "bond_dissociation_enthalpy_kcal_per_mol": 112.3}
{"bond": "C-H", "radicals_formed": "C#CCCCCCCc1c[c]ccc1 + hydrogen atom, [H]", "bond_dissociation_enthalpy_kcal_per_mol": 112.3}
{"bond": "C-H", "radicals_formed": "C#CCCCCCCc1cc[c]cc1 + hydrogen atom, [H]", "bond_dissociation_enthalpy_kcal_per_mol": 112.8}

## C#CCCCCCCl

{"bond": "C-C", "radicals_formed": "[C]#C + [CH2]CCCCCl", "bond_dissociation_enthalpy_kcal_per_mol": 125.3}
{"bond": "C-C", "radicals_formed": "C#C[CH2] + [CH2]CCCCl", "bond_dissociation_enthalpy_kcal_per_mol": 78.5}
{"bond": "C-C", "radicals_formed": "C#CC[CH2] + [CH2]CCCl", "bond_dissociation_enthalpy_kcal_per_mol": 90.4}
{"bond": "C-C", "radicals_formed": "C#CCC[CH2] + [CH2]CCl", "bond_dissociation_enthalpy_kcal_per_mol": 89.2}
{"bond": "C-C", "radicals_formed": "C#CCCC[CH2] + [CH2]Cl", "bond_dissociation_enthalpy_kcal_per_mol": 88.7}
{"bond": "C-Cl", "radicals_formed": "C#CCCCC[CH2] + chlorine atom, [Cl]", "bond_dissociation_enthalpy_kcal_per_mol": 85.1}
{"bond": "C-H", "radicals_formed": "[C]#CCCCCCCl + hydrogen atom, [H]", "bond_dissociation_enthalpy_kcal_per_mol": 133.2}
{"bond": "C-H", "radicals_formed": "C#C[CH]CCCCCl + hydrogen atom, [H]", "bond_dissociation_enthalpy_kcal_per_mol": 88.7}
{"bond": "C-H", "radicals_formed": "C#CC[CH]CCCCl + hydrogen atom, [H]", "bond_dissociation_enthalpy_kcal_per_mol": 100.2}
{"bond": "C-H", "radicals_formed": "C#CCC[CH]CCCl + hydrogen atom, [H]", "bond_dissociation_enthalpy_kcal_per_mol": 99.5}
{"bond": "C-H", "radicals_formed": "C#CCCC[CH]CCl + hydrogen atom, [H]", "bond_dissociation_enthalpy_kcal_per_mol": 97.8}
{"bond": "C-H", "radicals_formed": "C#CCCCC[CH]Cl + hydrogen atom, [H]", "bond_dissociation_enthalpy_kcal_per_mol": 97.6}

## C#CCCCCCNC(C)=O

{"bond": "C-C", "radicals_formed": "[C]#C + [CH2]CCCCNC(C)=O", "bond_dissociation_enthalpy_kcal_per_mol": 125.4}
{"bond": "C-C", "radicals_formed": "C#C[CH2] + [CH2]CCCNC(C)=O", "bond_dissociation_enthalpy_kcal_per_mol": 78.7}
{"bond": "C-C", "radicals_formed": "C#CC[CH2] + [CH2]CCNC(C)=O", "bond_dissociation_enthalpy_kcal_per_mol": 90.2}
{"bond": "C-C", "radicals_formed": "C#CCC[CH2] + [CH2]CNC(C)=O", "bond_dissociation_enthalpy_kcal_per_mol": 90.1}
{"bond": "C-C", "radicals_formed": "C#CCCC[CH2] + [CH2]NC(C)=O", "bond_dissociation_enthalpy_kcal_per_mol": 83.4}
{"bond": "C-N", "radicals_formed": "C#CCCCC[CH2] + CC([NH])=O", "bond_dissociation_enthalpy_kcal_per_mol": 96.0}
{"bond": "C-N", "radicals_formed": "C#CCCCCC[NH] + acetyl radical, C[C]=O", "bond_dissociation_enthalpy_kcal_per_mol": 96.3}
{"bond": "C-C", "radicals_formed": "C#CCCCCCN[C]=O + methyl radical, [CH3]", "bond_dissociation_enthalpy_kcal_per_mol": 88.3}
{"bond": "C-H", "radicals_formed": "[C]#CCCCCCNC(C)=O + hydrogen atom, [H]", "bond_dissociation_enthalpy_kcal_per_mol": 133.0}
{"bond": "C-H", "radicals_formed": "C#C[CH]CCCCNC(C)=O + hydrogen atom, [H]", "bond_dissociation_enthalpy_kcal_per_mol": 88.7}
{"bond": "C-H", "radicals_formed": "C#CC[CH]CCCNC(C)=O + hydrogen atom, [H]", "bond_dissociation_enthalpy_kcal_per_mol": 100.0}
{"bond": "C-H", "radicals_formed": "C#CCC[CH]CCNC(C)=O + hydrogen atom, [H]", "bond_dissociation_enthalpy_kcal_per_mol": 98.8}
{"bond": "C-H", "radicals_formed": "C#CCCC[CH]CNC(C)=O + hydrogen atom, [H]", "bond_dissociation_enthalpy_kcal_per_mol": 98.1}
{"bond": "C-H", "radicals_formed": "C#CCCCC[CH]NC(C)=O + hydrogen atom, [H]", "bond_dissociation_enthalpy_kcal_per_mol": 94.0}
{"bond": "N-H", "radicals_formed": "C#CCCCCC[N]C(C)=O + hydrogen atom, [H]", "bond_dissociation_enthalpy_kcal_per_mol": 107.2}
{"bond": "C-H", "radicals_formed": "C#CCCCCCNC([CH2])=O + hydrogen atom, [H]", "bond_dissociation_enthalpy_kcal_per_mol": 98.5}

## C#CCCCCCSC

{"bond": "C-C", "radicals_formed": "[C]#C + [CH2]CCCCSC", "bond_dissociation_enthalpy_kcal_per_mol": 125.4}
{"bond": "C-C", "radicals_formed": "C#C[CH2] + [CH2]CCCSC", "bond_dissociation_enthalpy_kcal_per_mol": 78.7}
{"bond": "C-C", "radicals_formed": "C#CC[CH2] + [CH2]CCSC", "bond_dissociation_enthalpy_kcal_per_mol": 90.1}
{"bond": "C-C", "radicals_formed": "C#CCC[CH2] + [CH2]CSC", "bond_dissociation_enthalpy_kcal_per_mol": 88.3}
{"bond": "C-C", "radicals_formed": "C#CCCC[CH2] + [CH2]SC", "bond_dissociation_enthalpy_kcal_per_mol": 81.5}
{"bond": "C-S", "radicals_formed": "C#CCCCC[CH2] + C[S]", "bond_dissociation_enthalpy_kcal_per_mol": 72.8}
{"bond": "C-S", "radicals_formed": "C#CCCCCC[S] + methyl radical, [CH3]", "bond_dissociation_enthalpy_kcal_per_mol": 73.1}
{"bond": "C-H", "radicals_formed": "[C]#CCCCCCSC + hydrogen atom, [H]", "bond_dissociation_enthalpy_kcal_per_mol": 133.1}
{"bond": "C-H", "radicals_formed": "C#C[CH]CCCCSC + hydrogen atom, [H]", "bond_dissociation_enthalpy_kcal_per_mol": 89.3}
{"bond": "C-H", "radicals_formed": "C#CC[CH]CCCSC + hydrogen atom, [H]", "bond_dissociation_enthalpy_kcal_per_mol": 99.5}
{"bond": "C-H", "radicals_formed": "C#CCC[CH]CCSC + hydrogen atom, [H]", "bond_dissociation_enthalpy_kcal_per_mol": 99.2}
{"bond": "C-H", "radicals_formed": "C#CCCC[CH]CSC + hydrogen atom, [H]", "bond_dissociation_enthalpy_kcal_per_mol": 97.2}
{"bond": "C-H", "radicals_formed": "C#CCCCC[CH]SC + hydrogen atom, [H]", "bond_dissociation_enthalpy_kcal_per_mol": 92.7}
{"bond": "C-H", "radicals_formed": "C#CCCCCCS[CH2] + hydrogen atom, [H]", "bond_dissociation_enthalpy_kcal_per_mol": 93.3}